Calculated enthalpies of isomers (gas phase, 298.15 K)

C9H13OP (±0.2 kcal/mol):

| isomer | ΔH relative to the lowest isomer listed (kcal/mol) |
| --- | --- |
| CP(C)[C@@H]1C=C[C@@H](C=O)C=C1 | 0.5 |
| CP(C)[C@@H]1C=C[C@H](C=O)C=C1 | 0.0 |

C3H6ClNOSi (±0.3 kcal/mol):

| isomer | ΔH relative to the lowest isomer listed (kcal/mol) |
| --- | --- |
| O=C1N[C@H](Cl)[C@@H]1[SiH3] | 19.2 |
| N#CCO[SiH2]CCl | 0.0 |

C5H7N3O (±0.4 kcal/mol):

| isomer | ΔH relative to the lowest isomer listed (kcal/mol) |
| --- | --- |
| ONc1[nH]nc2c1CC2 | 64.9 |
| CCOc1cnnnc1 | 27.6 |
| C1Cc2nn[nH]c2CO1 | 6.5 |
| C1COc2[nH]nnc2C1 | 4.5 |
| NNc1cncc(O)c1 | 0.0 |

C13H16 (±0.6 kcal/mol):

| isomer | ΔH relative to the lowest isomer listed (kcal/mol) |
| --- | --- |
| Cc1ccc(/C=C/[C@H]2C[C@@H]2C)cc1 | 13.6 |
| CC[C@H]1C=C(c2ccc(C)cc2)C1 | 12.3 |
| Cc1ccc([C@@H]2[C@H]3CCC[C@H]32)cc1 | 0.0 |